Geometry and vibrations of N[C@@H](OC(F)(F)F)C(=O)O, C3H4F3NO3, computed (gas phase, Å, at the energy minimum)

14
N[C@@H](OC(F)(F)F)C(=O)O C3H4F3NO3
C -0.5296 -0.2929 -0.1427
H -2.2288 -0.2396 -1.2235
O 0.0582 0.9056 -0.7325
N -1.9325 -0.2669 -0.2598
F 1.7299 1.9542 -1.6100
C 1.3271 0.7884 -1.1447
O -0.5463 0.5528 2.1053
C -0.1971 -0.3058 1.3453
F 1.4648 -0.1220 -2.1185
F 2.1524 0.4143 -0.1589
H 0.6434 -1.3445 2.6452
O 0.4937 -1.3977 1.6919
H -2.3216 0.5168 0.2468
H -0.1136 -1.1627 -0.6438

Harmonic vibrations (cm^-1): 21, 41, 81, 172, 220, 273, 328, 400, 407, 455, 493, 598, 625, 630, 671, 704, 788, 817, 868, 901, 1011, 1147, 1180, 1190, 1258, 1279, 1323, 1347, 1414, 1483, 1662, 1842, 3133, 3531, 3631, 3759
Zero-point energy: 237.4 kJ/mol
Entropy at 298.15 K (vibrations below 60 cm^-1 counted as 60): 406.2 J/(mol K)
Rotational constants (GHz): 2.135, 0.960, 0.854